Computed bond dissociation enthalpy by substituent (isolated molecules, 298.15 K, machine-learned potential, ±2 kJ/mol):

substituent: molecule | product | bond dissociation enthalpy (kJ/mol)
hydroxymethyl: OCc1nc2ccc(Cc3ccccc3)cc2[nH]1 | OCc1nc2c[c]c(Cc3ccccc3)cc2[nH]1 + [H] | 472
methylthio: CSc1nc2ccc(Cc3ccccc3)cc2[nH]1 | CSc1nc2c[c]c(Cc3ccccc3)cc2[nH]1 + [H] | 472
amino: Nc1nc2ccc(Cc3ccccc3)cc2[nH]1 | Nc1nc2c[c]c(Cc3ccccc3)cc2[nH]1 + [H] | 472
methoxy: COc1nc2ccc(Cc3ccccc3)cc2[nH]1 | COc1nc2c[c]c(Cc3ccccc3)cc2[nH]1 + [H] | 473
formyl: O=Cc1nc2ccc(Cc3ccccc3)cc2[nH]1 | O=Cc1nc2c[c]c(Cc3ccccc3)cc2[nH]1 + [H] | 473
methyl: Cc1nc2ccc(Cc3ccccc3)cc2[nH]1 | Cc1nc2c[c]c(Cc3ccccc3)cc2[nH]1 + [H] | 473
vinyl: C=Cc1nc2ccc(Cc3ccccc3)cc2[nH]1 | C=Cc1nc2c[c]c(Cc3ccccc3)cc2[nH]1 + [H] | 473
fluoro: Fc1nc2ccc(Cc3ccccc3)cc2[nH]1 | Fc1nc2c[c]c(Cc3ccccc3)cc2[nH]1 + [H] | 473

dimethylamino: C=Cc1cccc(N(C)C)c1 | C=Cc1cc[c]c(N(C)C)c1 + [H] | 466
tert-butyl: C=Cc1cccc(C(C)(C)C)c1 | C=Cc1cc[c]c(C(C)(C)C)c1 + [H] | 467
acetyl: C=Cc1cccc(C(C)=O)c1 | C=Cc1cc[c]c(C(C)=O)c1 + [H] | 469
ethyl: C=Cc1cccc(CC)c1 | C=Cc1cc[c]c(CC)c1 + [H] | 472
phenyl: C=Cc1cccc(-c2ccccc2)c1 | C=Cc1cc[c]c(-c2ccccc2)c1 + [H] | 472
H: C=Cc1ccccc1 (styrene) | C=Cc1cc[c]cc1 + [H] | 473
bromo: C=Cc1cccc(Br)c1 | C=Cc1cc[c]c(Br)c1 + [H] | 479
chloro: C=Cc1cccc(Cl)c1 | C=Cc1cc[c]c(Cl)c1 + [H] | 480

dimethylamino: CN(C)c1cccc(S(C)(=O)=O)n1 | CN(C)c1[c]ccc(S(C)(=O)=O)n1 + [H] | 468
ethyl: CCc1cccc(S(C)(=O)=O)n1 | CCc1[c]ccc(S(C)(=O)=O)n1 + [H] | 475
amino: CS(=O)(=O)c1cccc(N)n1 | CS(=O)(=O)c1cc[c]c(N)n1 + [H] | 475
methylthio: CSc1cccc(S(C)(=O)=O)n1 | CSc1[c]ccc(S(C)(=O)=O)n1 + [H] | 478
mercapto: CS(=O)(=O)c1cccc(S)n1 | CS(=O)(=O)c1cc[c]c(S)n1 + [H] | 478
methoxy: COc1cccc(S(C)(=O)=O)n1 | COc1[c]ccc(S(C)(=O)=O)n1 + [H] | 482
fluoro: CS(=O)(=O)c1cccc(F)n1 | CS(=O)(=O)c1cc[c]c(F)n1 + [H] | 484
formyl: CS(=O)(=O)c1cccc(C=O)n1 | CS(=O)(=O)c1cc[c]c(C=O)n1 + [H] | 485